## Geometry (calculated, isolated molecules, Å, at the energy minimum)

27
C8H11N5O3
H -2.34 -1.12 -0.93
N 0.76 -0.34 0.16
C 2.02 -0.76 -0.20
C -2.27 1.62 -0.98
H -3.35 -0.42 0.34
H -1.75 2.58 -1.06
C -2.32 -0.64 0.05
H -1.03 0.69 2.11
O 1.49 -2.63 2.54
C -1.55 0.68 -0.01
C 3.80 -0.97 -1.69
H -0.92 2.28 1.32
N 4.74 -1.53 -2.06
N 2.67 -0.31 -1.33
O 0.23 0.95 -1.61
O 2.83 1.09 -1.42
H -1.89 -1.33 0.77
C 1.43 -1.79 1.51
H 2.34 -3.08 2.50
C -0.15 0.46 -0.57
N 0.40 -1.03 1.31
H -2.34 1.19 -1.98
H -2.50 1.58 1.68
C -1.48 1.35 1.37
H 1.98 1.34 -1.83
H -3.27 1.80 -0.61
N 2.47 -1.66 0.62

Structure: CC(C)(C)C(=O)n1nc(O)nc1N(O)C#N

21
C9H10O2
H -0.48 1.19 2.00
C -0.73 1.60 -0.10
C 0.23 -1.09 0.65
H 0.75 2.26 1.32
H 0.87 -1.97 0.52
O -1.43 -3.14 -0.26
H -0.09 1.85 -0.96
C 0.15 1.37 1.12
C 2.05 0.39 -0.13
C 1.07 0.16 0.94
C 2.83 0.59 -1.03
O -2.70 0.33 -0.60
C -0.64 -0.90 -0.59
H -0.41 -1.30 1.51
H 1.62 -0.01 1.87
C -1.50 0.35 -0.46
H 3.52 0.75 -1.81
H -1.44 2.41 0.05
C -1.50 -2.11 -0.89
H -2.20 -2.00 -1.73
H 0.01 -0.74 -1.45

Structure: C#C[C@H]1CCC(=O)[C@H](C=O)C1